Conformers (calculated, gas phase, atoms numbered as in the SMILES, hydrogens last, from a machine-learned potential, ±0.4 kJ/mol)

CCOC#C[C@]12O[C@@H](CC)[C@H](F)[C@H]1OC[C@H]2O:

| conformer | shape | relative energy (kJ/mol) |
| --- | --- | --- |
| 1 | C1-C2-O3-C4 -67°; O7-C8-C9-C10 -64°; C15-C16-O17-H34 76°; hydrogen bond O17-H···O7 2.12 Å | 0.00 |
| 2 | C1-C2-O3-C4 -179°; O7-C8-C9-C10 -65°; C15-C16-O17-H34 77°; hydrogen bond O17-H···O7 2.12 Å | 0.89 |
| 3 | C1-C2-O3-C4 -65°; O7-C8-C9-C10 55°; C15-C16-O17-H34 77°; hydrogen bond O17-H···O7 2.12 Å | 2.82 |
| 4 | C1-C2-O3-C4 179°; O7-C8-C9-C10 55°; C15-C16-O17-H34 77°; hydrogen bond O17-H···O7 2.12 Å | 3.49 |

CCOC#C[C@]12O[C@@H](CC)[C@H](F)[C@H]1OC[C@@H]2O:

| conformer | shape | relative energy (kJ/mol) |
| --- | --- | --- |
| 1 | C1-C2-O3-C4 -64°; O7-C8-C9-C10 56°; C15-C16-O17-H34 -161° | 0.00 |
| 2 | C1-C2-O3-C4 69°; O7-C8-C9-C10 56°; C15-C16-O17-H34 -161° | 1.93 |
| 3 | C1-C2-O3-C4 -176°; O7-C8-C9-C10 56°; C15-C16-O17-H34 -161° | 2.41 |
| 4 | C1-C2-O3-C4 67°; O7-C8-C9-C10 -58°; C15-C16-O17-H34 -157° | 3.41 |
| 5 | C1-C2-O3-C4 -67°; O7-C8-C9-C10 -171°; C15-C16-O17-H34 -158° | 4.65 |

COc1ccc(-c2ccc(CN)o2)cc1:

| conformer | shape | relative energy (kJ/mol) |
| --- | --- | --- |
| 1 | C1-O2-C3-C4 -180°; C5-C6-C7-C8 -3°; C9-C10-C11-N12 112°; C10-C11-N12-H25 -57° | 0.00 |
| 2 | C1-O2-C3-C4 180°; C5-C6-C7-C8 -177°; C9-C10-C11-N12 -112°; C10-C11-N12-H25 -60° | 0.61 |
| 3 | C1-O2-C3-C4 -180°; C5-C6-C7-C8 -174°; C9-C10-C11-N12 3°; C10-C11-N12-H25 -60° | 3.65 |